Proton affinities (calculated, isolated molecules, 298.15 K, ±2 kJ/mol):

COC(=O)C(=S)Cc1ccc(C(F)(F)F)cc1:

ion formed	atom	proton affinity (kJ/mol)
COC(=[OH+])C(=S)Cc1ccc(C(F)(F)F)cc1	O	830.1
COC(=O)C(=[SH+])Cc1ccc(C(F)(F)F)cc1	S	822.0
C[OH+]C(=O)C(=S)Cc1ccc(C(F)(F)F)cc1	O	756.3

CS(=O)(=O)c1cocc1C=O:

ion formed	atom	proton affinity (kJ/mol)
CS(=O)(=O)c1cocc1C=[OH+]	O	859.1
CS(=O)(=[OH+])c1cocc1C=O	O	820.2